## Enthalpies of homolysis of Cc1cncc(Br)c1 (calculated, isolated molecules, 298.15 K, from a machine-learned potential, ±0.02 eV)

| bond | radicals formed | enthalpy of homolysis (eV) |
| --- | --- | --- |
| C-H | Cc1[c]c(Br)cnc1 + [H] (hydrogen atom) | 4.905 |
| C-H | Cc1cn[c]c(Br)c1 + [H] (hydrogen atom) | 4.709 |
| C-H | Cc1[c]ncc(Br)c1 + [H] (hydrogen atom) | 4.665 |
| C-C | [CH3] (methyl radical) + Brc1c[c]cnc1 | 4.513 |
| C-H | [CH2]c1cncc(Br)c1 + [H] (hydrogen atom) | 3.904 |
| C-Br | Cc1c[c]cnc1 + [Br] (bromine atom) | 3.542 |